Distorted molecules: calculated positions (Å), displacements from the relaxed shape (Å), forces (eV/Å, ±0.009) and work on the way back, half of force times distance (eV); atoms in the order of the SMILES, hydrogens last

NC(=O)[C@@H]1C(=O)N[C@@H]1[C@@H]1CO1:

N1: at (0.326, -1.209, -2.442); moved by (0.000, 0.000, 0.000); force (0.010, -0.006, -0.008); work (0.000)
C2: at (0.778, -0.377, -1.478); moved by (0.000, 0.000, 0.000); force (-0.116, 0.024, -0.025); work (0.000)
O3: at (1.275, 0.713, -1.687); moved by (0.000, 0.000, 0.000); force (0.024, 0.011, -0.002); work (0.000)
C4: at (0.648, -0.943, -0.080); moved by (0.000, 0.000, 0.000); force (-5.300, 2.662, -1.551); work (0.000)
C5: at (-0.557, -1.855, 0.204); moved by (0.000, 0.000, 0.000); force (-0.078, 0.088, 0.005); work (0.000)
O6: at (-1.014, -2.841, -0.320); moved by (0.000, 0.000, 0.000); force (0.008, -0.018, 0.000); work (0.000)
N7: at (-0.939, -1.079, 1.253); moved by (0.000, 0.000, 0.000); force (-0.016, -0.017, 0.013); work (0.000)
C8: at (0.080, -0.037, 1.047); moved by (0.000, 0.000, 0.000); force (-0.070, -0.001, -0.075); work (0.000)
C9: at (-0.492, 1.281, 0.636); moved by (0.000, 0.000, 0.000); force (-0.007, -0.009, 0.037); work (0.000)
C10: at (0.149, 2.525, 1.029); moved by (0.000, 0.000, 0.000); force (0.017, 0.028, -0.002); work (0.000)
O11: at (-1.012, 2.051, 1.727); moved by (0.000, 0.000, 0.000); force (-0.002, -0.005, 0.000); work (0.000)
H12: at (0.399, -0.918, -3.399); moved by (0.000, 0.000, 0.000); force (0.002, -0.003, 0.003); work (0.000)
H13: at (-0.144, -2.066, -2.198); moved by (0.000, 0.000, 0.000); force (-0.002, 0.011, -0.005); work (0.000)
H14: at (1.478, -1.358, 0.160); moved by (-0.113, 0.056, -0.032); force (5.521, -2.741, 1.618); work (0.415)
H15: at (-1.764, -1.096, 1.831); moved by (0.000, 0.000, 0.000); force (0.008, -0.006, 0.002); work (0.000)
H16: at (0.737, 0.092, 1.905); moved by (0.000, 0.000, 0.000); force (0.008, -0.003, 0.004); work (0.000)
H17: at (-1.122, 1.275, -0.246); moved by (0.000, 0.000, 0.000); force (-0.003, -0.003, -0.013); work (0.000)
H18: at (-0.007, 3.409, 0.428); moved by (0.000, 0.000, 0.000); force (0.006, -0.009, 0.005); work (0.000)
H19: at (1.069, 2.488, 1.598); moved by (0.000, 0.000, 0.000); force (-0.009, -0.002, -0.007); work (0.000)

Sum of the work: 0.415 eV. Energy above the relaxed shape: 0.364 eV

C=C(C)c1nccc(C=O)n1:

C1: at (-1.269, 0.819, 2.451); moved by (0.136, 0.054, 0.050); force (-3.509, -3.616, 0.006); work (0.336)
C2: at (-0.424, 0.932, 1.436); moved by (0.054, 0.011, -0.014); force (-0.407, -2.259, -0.599); work (0.019)
C3: at (0.553, 1.973, 1.448); moved by (0.076, -0.103, 0.017); force (-2.644, 5.651, 2.386); work (0.371)
C4: at (-0.420, -0.125, 0.342); moved by (-0.058, -0.054, -0.016); force (5.642, 4.320, 0.093); work (0.281)
N5: at (-1.192, -1.081, 0.344); moved by (0.014, 0.036, -0.011); force (-4.663, -4.164, 1.026); work (0.113)
C6: at (-1.040, -2.043, -0.539); moved by (0.040, -0.050, 0.095); force (0.762, -1.516, -5.039); work (0.186)
C7: at (-0.006, -1.842, -1.592); moved by (0.119, 0.018, 0.044); force (-4.730, -1.927, 1.275); work (0.271)
C8: at (0.666, -0.648, -1.588); moved by (-0.028, 0.101, -0.046); force (-1.869, -6.933, -2.663); work (0.263)
C9: at (1.663, -0.443, -2.476); moved by (-0.097, 0.034, 0.073); force (6.369, -1.966, -9.655); work (0.695)
O10: at (1.946, -1.230, -3.576); moved by (-0.024, -0.034, -0.080); force (-1.922, 3.772, 5.798); work (0.273)
N11: at (0.624, -0.007, -0.582); moved by (0.035, -0.155, -0.024); force (-1.320, 8.221, 8.776); work (0.766)
H12: at (-2.074, -0.188, 2.428); moved by (0.003, -0.109, 0.042); force (2.431, 3.288, 0.167); work (0.172)
H13: at (-1.377, 1.550, 3.238); moved by (0.117, 0.066, 0.036); force (0.180, -0.151, 0.031); work (-0.006)
H14: at (1.555, 1.877, 1.435); moved by (0.046, 0.150, -0.037); force (3.246, -1.467, 0.396); work (0.043)
H15: at (0.441, 2.734, 0.713); moved by (0.062, 0.088, 0.205); force (-0.532, 0.201, -1.581); work (0.170)
H16: at (0.258, 2.778, 2.352); moved by (-0.030, 0.047, 0.074); force (1.028, -2.435, -1.634); work (0.133)
H17: at (-1.868, -2.911, -0.793); moved by (-0.102, -0.082, -0.168); force (2.271, 2.221, 1.455); work (0.329)
H18: at (-0.029, -2.425, -2.474); moved by (-0.014, 0.140, -0.030); force (0.231, -0.933, -0.471); work (0.060)
H19: at (2.371, 0.399, -2.358); moved by (0.028, -0.039, 0.001); force (-0.565, -0.308, 0.233); work (0.002)

Sum of the work: 4.476 eV. Energy above the relaxed shape: 4.711 eV